## Conformers (computed, isolated molecules, atoms numbered as in the SMILES, hydrogens last, ±0.4 kJ/mol)

### CP(C)[C@]12NCC[C@@]1(/C=N/O)C[C@@H]1[C@@H](CCN1C(C)(C)C)S2

{"conformer": "1", "shape": "C1-P2-C4-N5 -160°; C7-C8-C9-N10 127°; C9-N10-O11-H35 -180°; C16-N17-C18-C19 -52°; P2 on C4 equatorial; N5 on C4 axial; C7 on C8 equatorial; C9 on C8 axial; N17 on C13 equatorial; C15 on C14 axial", "energy_above_the_lowest_kj_per_mol": 0.0}
{"conformer": "2", "shape": "C1-P2-C4-N5 -171°; C7-C8-C9-N10 10°; C9-N10-O11-H35 180°; C16-N17-C18-C19 -169°; P2 on C4 equatorial; N5 on C4 axial; C7 on C8 equatorial; C9 on C8 axial; N17 on C13 equatorial; C15 on C14 axial", "energy_above_the_lowest_kj_per_mol": 0.4}
{"conformer": "3", "shape": "C1-P2-C4-N5 -60°; C7-C8-C9-N10 -15°; C9-N10-O11-H35 -177°; C16-N17-C18-C19 -54°", "energy_above_the_lowest_kj_per_mol": 2.8}
{"conformer": "4", "shape": "C1-P2-C4-N5 55°; C7-C8-C9-N10 10°; C9-N10-O11-H35 -179°; C16-N17-C18-C19 59°", "energy_above_the_lowest_kj_per_mol": 8.3}

### CP(C)[C@]12O[C@@]1(Oc1cc(N)n(C#N)c1O)C[C@H]2N

{"conformer": "1", "shape": "C1-P2-C4-O5 40°; O5-C6-O7-C8 72°; C6-O7-C8-C9 120°; C9-C10-N11-H27 127°; N12-C15-O16-H29 -161°; hydrogen bond O16-H···O5 1.85 Å", "energy_above_the_lowest_kj_per_mol": 0.0}
{"conformer": "2", "shape": "C1-P2-C4-O5 28°; O5-C6-O7-C8 -142°; C6-O7-C8-C9 -176°; C9-C10-N11-H27 -15°; N12-C15-O16-H29 -103°", "energy_above_the_lowest_kj_per_mol": 2.5}
{"conformer": "3", "shape": "C1-P2-C4-O5 -61°; O5-C6-O7-C8 83°; C6-O7-C8-C9 142°; C9-C10-N11-H27 3°; N12-C15-O16-H29 178°; hydrogen bond O16-H···O5 1.85 Å", "energy_above_the_lowest_kj_per_mol": 2.7}
{"conformer": "4", "shape": "C1-P2-C4-O5 -80°; O5-C6-O7-C8 72°; C6-O7-C8-C9 119°; C9-C10-N11-H27 0°; N12-C15-O16-H29 -165°; hydrogen bond O16-H···O5 1.90 Å", "energy_above_the_lowest_kj_per_mol": 5.1}
{"conformer": "5", "shape": "C1-P2-C4-O5 -60°; O5-C6-O7-C8 81°; C6-O7-C8-C9 141°; C9-C10-N11-H27 3°; N12-C15-O16-H29 -178°; hydrogen bond O16-H···O5 1.83 Å", "energy_above_the_lowest_kj_per_mol": 14.9}

### CP(C)[C@]12O[C@@]1(Oc1cc(N)n(C#N)c1O)C[C@@H]2N

{"conformer": "1", "shape": "C1-P2-C4-O5 -43°; O5-C6-O7-C8 -167°; C6-O7-C8-C9 -140°; C9-C10-N11-H27 -12°; N12-C15-O16-H29 118°; hydrogen bond O16-H···N19 1.81 Å", "energy_above_the_lowest_kj_per_mol": 0.0}
{"conformer": "2", "shape": "C1-P2-C4-O5 43°; O5-C6-O7-C8 70°; C6-O7-C8-C9 115°; C9-C10-N11-H27 -124°; N12-C15-O16-H29 -157°; hydrogen bond O16-H···O5 1.86 Å", "energy_above_the_lowest_kj_per_mol": 13.8}
{"conformer": "3", "shape": "C1-P2-C4-O5 131°; O5-C6-O7-C8 68°; C6-O7-C8-C9 115°; C9-C10-N11-H27 -122°; N12-C15-O16-H29 -157°; hydrogen bond O16-H···O5 1.86 Å", "energy_above_the_lowest_kj_per_mol": 19.9}
{"conformer": "4", "shape": "C1-P2-C4-O5 131°; O5-C6-O7-C8 69°; C6-O7-C8-C9 118°; C9-C10-N11-H27 127°; N12-C15-O16-H29 -159°; hydrogen bond O16-H···O5 1.87 Å", "energy_above_the_lowest_kj_per_mol": 20.1}

### CP(C)[C@]12OCCCC(O)(O)[C@@H]1CN[C@H]2CCc1ccco1

{"conformer": "1", "shape": "C1-P2-C4-O5 -165°; C8-C9-O10-H35 177°; C8-C9-O11-H36 49°; N14-C15-C16-C17 -60°; C15-C16-C17-C18 -55°", "energy_above_the_lowest_kj_per_mol": 0.0}
{"conformer": "2", "shape": "C1-P2-C4-O5 -66°; C8-C9-O10-H35 168°; C8-C9-O11-H36 -55°; N14-C15-C16-C17 -63°; C15-C16-C17-C18 178°", "energy_above_the_lowest_kj_per_mol": 9.2}
{"conformer": "3", "shape": "C1-P2-C4-O5 -155°; C8-C9-O10-H35 -71°; C8-C9-O11-H36 -43°; N14-C15-C16-C17 -159°; C15-C16-C17-C18 56°", "energy_above_the_lowest_kj_per_mol": 9.5}
{"conformer": "4", "shape": "C1-P2-C4-O5 -156°; C8-C9-O10-H35 -71°; C8-C9-O11-H36 -42°; N14-C15-C16-C17 56°; C15-C16-C17-C18 -172°", "energy_above_the_lowest_kj_per_mol": 13.6}
{"conformer": "5", "shape": "C1-P2-C4-O5 -168°; C8-C9-O10-H35 -55°; C8-C9-O11-H36 169°; N14-C15-C16-C17 -79°; C15-C16-C17-C18 77°", "energy_above_the_lowest_kj_per_mol": 16.9}

### CP(C)[C@]12OCCCC(O)(O)[C@@H]1CN[C@@H]2CCc1ccco1

{"conformer": "1", "shape": "C1-P2-C4-O5 -157°; C8-C9-O10-H35 -47°; C8-C9-O11-H36 -74°; N14-C15-C16-C17 82°; C15-C16-C17-C18 -61°", "energy_above_the_lowest_kj_per_mol": 0.0}
{"conformer": "2", "shape": "C1-P2-C4-O5 -161°; C8-C9-O10-H35 -180°; C8-C9-O11-H36 46°; N14-C15-C16-C17 166°; C15-C16-C17-C18 177°", "energy_above_the_lowest_kj_per_mol": 2.5}
{"conformer": "3", "shape": "C1-P2-C4-O5 -158°; C8-C9-O10-H35 -64°; C8-C9-O11-H36 -77°; N14-C15-C16-C17 69°; C15-C16-C17-C18 179°", "energy_above_the_lowest_kj_per_mol": 3.6}
{"conformer": "4", "shape": "C1-P2-C4-O5 -26°; C8-C9-O10-H35 176°; C8-C9-O11-H36 60°; N14-C15-C16-C17 66°; C15-C16-C17-C18 -178°", "energy_above_the_lowest_kj_per_mol": 6.2}
{"conformer": "5", "shape": "C1-P2-C4-O5 -27°; C8-C9-O10-H35 176°; C8-C9-O11-H36 60°; N14-C15-C16-C17 66°; C15-C16-C17-C18 -178°", "energy_above_the_lowest_kj_per_mol": 6.7}

### CP(C)[C@]12SNC[C@H]1CSC[C@@H]2C(=O)[C@H]1CCCCSC1

{"conformer": "1", "shape": "C1-P2-C4-S5 58°; C11-C12-C13-O14 -57°; C12-C13-C15-C16 158°", "energy_above_the_lowest_kj_per_mol": 0.0}
{"conformer": "2", "shape": "C1-P2-C4-S5 54°; C11-C12-C13-O14 -111°; C12-C13-C15-C16 51°", "energy_above_the_lowest_kj_per_mol": 2.0}
{"conformer": "3", "shape": "C1-P2-C4-S5 52°; C11-C12-C13-O14 -74°; C12-C13-C15-C16 175°", "energy_above_the_lowest_kj_per_mol": 3.5}
{"conformer": "4", "shape": "C1-P2-C4-S5 61°; C11-C12-C13-O14 -44°; C12-C13-C15-C16 156°; P2 on C4 axial; S5 on C4 equatorial; C7 on C8 axial; C13 on C12 equatorial", "energy_above_the_lowest_kj_per_mol": 5.2}
{"conformer": "5", "shape": "C1-P2-C4-S5 60°; C11-C12-C13-O14 -34°; C12-C13-C15-C16 -170°", "energy_above_the_lowest_kj_per_mol": 18.8}